Computed conformers (gas phase, atoms numbered as in the SMILES, hydrogens last, ±0.1 kcal/mol)

C#CCNCO:

conformer,shape,ΔE (kcal/mol)
1,C2-C3-N4-C5 -62°; C3-N4-C5-O6 76°; N4-C5-O6-H13 -59°,0.00
2,C2-C3-N4-C5 -67°; C3-N4-C5-O6 -76°; N4-C5-O6-H13 -50°,0.54
3,C2-C3-N4-C5 -59°; C3-N4-C5-O6 -56°; N4-C5-O6-H13 89°,1.13
4,C2-C3-N4-C5 61°; C3-N4-C5-O6 171°; N4-C5-O6-H13 -49°,1.28
5,C2-C3-N4-C5 175°; C3-N4-C5-O6 -57°; N4-C5-O6-H13 -76°,1.44

C#CCNCS:

conformer,shape,ΔE (kcal/mol)
1,C2-C3-N4-C5 -60°; C3-N4-C5-S6 -59°; N4-C5-S6-H13 82°,0.00
2,C2-C3-N4-C5 -66°; C3-N4-C5-S6 -59°; N4-C5-S6-H13 -75°,0.38
3,C2-C3-N4-C5 178°; C3-N4-C5-S6 -64°; N4-C5-S6-H13 81°,0.70
4,C2-C3-N4-C5 60°; C3-N4-C5-S6 -175°; N4-C5-S6-H13 -59°,0.74
5,C2-C3-N4-C5 71°; C3-N4-C5-S6 -83°; N4-C5-S6-H13 66°,1.31

C#CCNCS(C)(=O)=O:

conformer,shape,ΔE (kcal/mol)
1,C2-C3-N4-C5 -58°; C3-N4-C5-S6 -180°; N4-C5-S6-C7 65°,0.00
2,C2-C3-N4-C5 -62°; C3-N4-C5-S6 -88°; N4-C5-S6-C7 -61°,0.05
3,C2-C3-N4-C5 -67°; C3-N4-C5-S6 178°; N4-C5-S6-C7 -65°,0.80
4,C2-C3-N4-C5 -57°; C3-N4-C5-S6 -66°; N4-C5-S6-C7 93°,0.85
5,C2-C3-N4-C5 63°; C3-N4-C5-S6 72°; N4-C5-S6-C7 167°,1.48

C#CCNCSC:

conformer,shape,ΔE (kcal/mol)
1,C2-C3-N4-C5 -62°; C3-N4-C5-S6 -74°; N4-C5-S6-C7 -64°,0.00
2,C2-C3-N4-C5 60°; C3-N4-C5-S6 -178°; N4-C5-S6-C7 -66°,0.32
3,C2-C3-N4-C5 -174°; C3-N4-C5-S6 59°; N4-C5-S6-C7 66°,0.53
4,C2-C3-N4-C5 -69°; C3-N4-C5-S6 -178°; N4-C5-S6-C7 -66°,1.63
5,C2-C3-N4-C5 174°; C3-N4-C5-S6 -179°; N4-C5-S6-C7 -65°,1.71

C1CC1CNCC1CC1:

conformer,shape,ΔE (kcal/mol)
1,C2-C3-C4-N5 -156°; C3-C4-N5-C6 176°; C4-N5-C6-C7 -176°; N5-C6-C7-C8 156°,0.00
2,C2-C3-C4-N5 163°; C3-C4-N5-C6 -73°; C4-N5-C6-C7 -173°; N5-C6-C7-C8 154°,0.69
3,C2-C3-C4-N5 78°; C3-C4-N5-C6 64°; C4-N5-C6-C7 -179°; N5-C6-C7-C8 156°,0.82
4,C2-C3-C4-N5 145°; C3-C4-N5-C6 70°; C4-N5-C6-C7 171°; N5-C6-C7-C8 -83°,1.50
5,C2-C3-C4-N5 -93°; C3-C4-N5-C6 71°; C4-N5-C6-C7 64°; N5-C6-C7-C8 149°,1.54

C=CCNCC#N:

conformer,shape,ΔE (kcal/mol)
1,C1-C2-C3-N4 120°; C2-C3-N4-C5 -70°; C3-N4-C5-C6 -58°,0.00
2,C1-C2-C3-N4 121°; C2-C3-N4-C5 179°; C3-N4-C5-C6 59°,0.46
3,C1-C2-C3-N4 -110°; C2-C3-N4-C5 58°; C3-N4-C5-C6 67°,1.91
4,C1-C2-C3-N4 -121°; C2-C3-N4-C5 178°; C3-N4-C5-C6 70°,2.05
5,C1-C2-C3-N4 -124°; C2-C3-N4-C5 72°; C3-N4-C5-C6 176°,2.08